**Proton affinities (computed, gas phase, 298.15 K, ±0.5 kcal/mol)**

**CN(C)C1CCCC(C(F)(F)F)O1**

ion formed: atom; proton affinity (kcal/mol)
- C[NH+](C)C1CCCC(C(F)(F)F)O1: N; 225.0

**CCC(C)CCC=O**

- CCC(C)CCC=[OH+]: O; 190.3

**CCCC(=O)C(C)C**

- CCCC(=[OH+])C(C)C: O; 202.3

**N#Cc1cccc([N+](=O)[O-])c1**

- [NH+]#Cc1cccc([N+](=O)[O-])c1: N; 185.5